Reaction enthalpies from bond strengths (computed, isolated molecules, 298.15 K, bond dissociation enthalpies in kJ/mol, ±2 kJ/mol):

COC(=O)C1CCCC(C)N1 + S (hydrogen sulfide) → COC(=O)S + CC1CCCCN1; broken C-C in COC(=O)C1CCCC(C)N1 360, S-H in S (hydrogen sulfide) 380; formed C-S in COC(=O)S 332, C-H in CC1CCCCN1 385; ΔH 740 - 717 = 23 kJ/mol